# Conformers, calculated (gas phase, atoms numbered as in the SMILES, hydrogens last, ±0.004 eV)

## C#CN1CC[C@@H]2O[C@@H](NC(C)=O)[C@](N)(CN)[C@@]2(C(F)(F)F)[C@H]1Cl

| conformer | shape | relative energy (eV) |
| --- | --- | --- |
| 1 | O7-C8-N9-C10 -131°; C8-N9-C10-C11 -180°; C8-C13-N14-H35 166°; C8-C13-C15-N16 65°; C13-C15-N16-H39 -81°; hydrogen bond N14-H···N16 2.21 Å; hydrogen bond N16-H···O12 2.17 Å | 0.000 |
| 2 | O7-C8-N9-C10 -74°; C8-N9-C10-C11 -3°; C8-C13-N14-H35 -165°; C8-C13-C15-N16 177°; C13-C15-N16-H39 97°; hydrogen bond N14-H···N16 2.25 Å | 0.043 |
| 3 | O7-C8-N9-C10 -108°; C8-N9-C10-C11 168°; C8-C13-N14-H35 -178°; C8-C13-C15-N16 178°; C13-C15-N16-H39 100° | 0.074 |
| 4 | O7-C8-N9-C10 -133°; C8-N9-C10-C11 169°; C8-C13-N14-H35 -58°; C8-C13-C15-N16 178°; C13-C15-N16-H39 98° | 0.075 |

## C#CN1CC[C@@H]2O[C@@H](NC(C)=O)[C@](N)(CN)[C@]2(C(F)(F)F)[C@@H]1Cl

| conformer | shape | relative energy (eV) |
| --- | --- | --- |
| 1 | O7-C8-N9-C10 -129°; C8-N9-C10-C11 180°; C8-C13-N14-H35 171°; C8-C13-C15-N16 59°; C13-C15-N16-H39 -79°; hydrogen bond N14-H···N16 2.30 Å; hydrogen bond N16-H···O12 2.17 Å | 0.000 |
| 2 | O7-C8-N9-C10 48°; C8-N9-C10-C11 -173°; C8-C13-N14-H35 54°; C8-C13-C15-N16 54°; C13-C15-N16-H39 -78°; hydrogen bond N14-H···O12 2.03 Å | 0.163 |
| 3 | O7-C8-N9-C10 -135°; C8-N9-C10-C11 177°; C8-C13-N14-H35 170°; C8-C13-C15-N16 62°; C13-C15-N16-H39 -82°; hydrogen bond N14-H···N16 2.27 Å; hydrogen bond N16-H···O12 2.14 Å | 0.227 |
| 4 | O7-C8-N9-C10 48°; C8-N9-C10-C11 -176°; C8-C13-N14-H35 57°; C8-C13-C15-N16 147°; C13-C15-N16-H39 161°; hydrogen bond N14-H···O12 2.07 Å | 0.258 |

## C=CCC[C@@H](O)[C@H](O)[S@@](C)=O

| conformer | shape | relative energy (eV) |
| --- | --- | --- |
| 1 | C1-C2-C3-C4 -112°; C2-C3-C4-C5 67°; C3-C4-C5-O6 65°; C4-C5-O6-H20 -173°; C4-C5-C7-O8 -73°; hydrogen bond O6-H···O11 1.91 Å; hydrogen bond O8-H···O6 2.08 Å | 0.000 |
| 2 | C1-C2-C3-C4 118°; C2-C3-C4-C5 178°; C3-C4-C5-O6 61°; C4-C5-O6-H20 -173°; C4-C5-C7-O8 -73°; hydrogen bond O6-H···O11 1.91 Å; hydrogen bond O8-H···O6 2.07 Å | 0.032 |
| 3 | C1-C2-C3-C4 10°; C2-C3-C4-C5 73°; C3-C4-C5-O6 67°; C4-C5-O6-H20 -172°; C4-C5-C7-O8 -73°; hydrogen bond O6-H···O11 1.92 Å; hydrogen bond O8-H···O6 2.07 Å | 0.047 |
| 4 | C1-C2-C3-C4 -117°; C2-C3-C4-C5 -174°; C3-C4-C5-O6 174°; C4-C5-O6-H20 -173°; C4-C5-C7-O8 -72°; hydrogen bond O6-H···O11 1.91 Å; hydrogen bond O8-H···O6 2.08 Å | 0.051 |
| 5 | C1-C2-C3-C4 117°; C2-C3-C4-C5 -67°; C3-C4-C5-O6 71°; C4-C5-O6-H20 -56°; C4-C5-C7-O8 -74°; hydrogen bond O8-H···O6 2.07 Å | 0.073 |

## C=CCC[C@@H](O)[C@H](O)[S@](C)=O

| conformer | shape | relative energy (eV) |
| --- | --- | --- |
| 1 | C1-C2-C3-C4 -116°; C2-C3-C4-C5 66°; C3-C4-C5-O6 62°; C4-C5-O6-H20 -177°; C4-C5-C7-O8 -74°; hydrogen bond O6-H···O11 1.92 Å; hydrogen bond O8-H···O6 2.06 Å | 0.000 |
| 2 | C1-C2-C3-C4 -116°; C2-C3-C4-C5 -178°; C3-C4-C5-O6 63°; C4-C5-O6-H20 -177°; C4-C5-C7-O8 -74°; hydrogen bond O6-H···O11 1.91 Å; hydrogen bond O8-H···O6 2.06 Å | 0.018 |
| 3 | C1-C2-C3-C4 129°; C2-C3-C4-C5 -59°; C3-C4-C5-O6 80°; C4-C5-O6-H20 -175°; C4-C5-C7-O8 -73°; hydrogen bond O6-H···O11 1.93 Å; hydrogen bond O8-H···O6 2.05 Å | 0.107 |
| 4 | C1-C2-C3-C4 117°; C2-C3-C4-C5 170°; C3-C4-C5-O6 -64°; C4-C5-O6-H20 171°; C4-C5-C7-O8 -175°; hydrogen bond O6-H···O8 2.25 Å; hydrogen bond O8-H···O11 1.94 Å | 0.125 |
| 5 | C1-C2-C3-C4 125°; C2-C3-C4-C5 -55°; C3-C4-C5-O6 179°; C4-C5-O6-H20 68°; C4-C5-C7-O8 -59°; hydrogen bond O8-H···O11 1.78 Å | 0.141 |

## C[Si](C)(C)N[C@@H]1CCC[C@H]1N

| conformer | shape | relative energy (eV) |
| --- | --- | --- |
| 1 | C1-Si2-N5-C6 -67°; Si2-N5-C6-C7 -104°; C9-C10-N11-H30 170° | 0.000 |
| 2 | C1-Si2-N5-C6 177°; Si2-N5-C6-C7 -105°; C9-C10-N11-H30 173° | 0.015 |
| 3 | C1-Si2-N5-C6 30°; Si2-N5-C6-C7 -161°; C9-C10-N11-H30 -71° | 0.077 |
| 4 | C1-Si2-N5-C6 -79°; Si2-N5-C6-C7 -170°; C9-C10-N11-H30 -63° | 0.095 |
| 5 | C1-Si2-N5-C6 77°; Si2-N5-C6-C7 -48°; C9-C10-N11-H30 -47° | 0.100 |

## CNCCC(C)(C)c1ccc2c(c1)CCC2

| conformer | shape | relative energy (eV) |
| --- | --- | --- |
| 1 | C1-N2-C3-C4 -178°; N2-C3-C4-C5 -177°; C3-C4-C5-C6 -67°; C4-C5-C8-C9 -123° | 0.000 |
| 2 | C1-N2-C3-C4 -180°; N2-C3-C4-C5 80°; C3-C4-C5-C6 64°; C4-C5-C8-C9 119° | 0.000 |
| 3 | C1-N2-C3-C4 -179°; N2-C3-C4-C5 -178°; C3-C4-C5-C6 176°; C4-C5-C8-C9 55° | 0.004 |
| 4 | C1-N2-C3-C4 -66°; N2-C3-C4-C5 -70°; C3-C4-C5-C6 -176°; C4-C5-C8-C9 -120° | 0.018 |
| 5 | C1-N2-C3-C4 66°; N2-C3-C4-C5 71°; C3-C4-C5-C6 175°; C4-C5-C8-C9 -59° | 0.028 |